**Enthalpies of isomers, computed (isolated molecules, 298.15 K)**

**C5H7NO2 (±0.008 eV)**

isomer: ΔH relative to the lowest isomer listed (eV)
CC(=O)O/C=C/C=N: 0.011
CC(=O)O/C=C\C=N: 0.000

**C14H20N4O2S (±0.013 eV)**

NS(=O)(=O)c1cccc(/N=N/[C@@H]2CC[C@@H]3CNC[C@H]3C2)c1: 0.038
NS(=O)(=O)c1cccc(/N=N/[C@@H]2CC[C@H]3CNC[C@@H]3C2)c1: 0.009
NS(=O)(=O)c1cccc(/N=N/[C@@H]2CC[C@@H]3CNC[C@@H]3C2)c1: 0.000
NS(=O)(=O)c1cccc(/N=N/[C@@H]2CC[C@H]3CNC[C@H]3C2)c1: 0.000

**C15H22N4O2S2 (±0.04 eV)**

O=S(=O)(N[C@@H]1CS[C@@H]1NC[C@H]1NC[C@H]2CC[C@H]21)c1ccccn1: 1.276
CS[C@@]1(CNc2cc(CO[C@H]3CCCO3)[nH]n2)C[C@H](C#N)CS1: 0.429
NN[C@@H]1CSCN[C@@H]1C(=O)O[C@@H]1CC[C@H]2Cc3cnsc3C[C@H]21: 0.000

**C14H17NO3 (±0.03 eV)**

COCCC(=O)O[C@@H](C)Cc1ccc(C#N)cc1: 0.062
COc1ccc(C[C@@H](C)OC(=O)CCC#N)cc1: 0.000